# Bond dissociation enthalpies (computed, isolated molecules, 298.15 K, from a machine-learned potential, ±0.5 kcal/mol)

## CC(=O)NCOS(C)(=O)=O

bond: radicals formed | bond dissociation enthalpy (kcal/mol)
C-C: [CH3] + CS(=O)(=O)OCN[C]=O | 89.8
C-N: C[C]=O + CS(=O)(=O)OC[NH] | 98.4
C-N: CC([NH])=O + [CH2]OS(C)(=O)=O | 99.6
C-O: [CH2]NC(C)=O + CS([O])(=O)=O | 84.9
O-S: CC(=O)NC[O] + C[S](=O)=O | 81.9
C-S: CC(=O)NCO[S](=O)=O + [CH3] | 79.2
C-H: [CH2]C(=O)NCOS(C)(=O)=O + [H] | 98.3
N-H: CC(=O)[N]COS(C)(=O)=O + [H] | 110.5
C-H: CC(=O)N[CH]OS(C)(=O)=O + [H] | 98.8
C-H: [CH2]S(=O)(=O)OCNC(C)=O + [H] | 104.8

## O=Cc1ccncc1S

C-C: [CH]=O + Sc1[c]ccnc1 | 97.7
C-S: O=Cc1[c]cncc1 + [SH] | 90.8
C-H: O=[C]c1ccncc1S + [H] | 91.8
C-H: O=Cc1[c]cncc1S + [H] | 113.4
C-H: O=Cc1c[c]ncc1S + [H] | 108.9
C-H: O=Cc1ccn[c]c1S + [H] | 107.8
S-H: O=Cc1ccncc1[S] + [H] | 83.1

## Cc1cc(SCO)c(C(C)Cc2cnc(Cl)[nH]2)c(C(=O)O)c1

C-C: [CH3] + CC(Cc1cnc(Cl)[nH]1)c1c(SCO)c[c]cc1C(=O)O | 101.6
C-S: Cc1c[c]c(C(C)Cc2cnc(Cl)[nH]2)c(C(=O)O)c1 + OC[S] | 80.8
C-S: Cc1cc([S])c(C(C)Cc2cnc(Cl)[nH]2)c(C(=O)O)c1 + [CH2]O | 63.6
C-O: [CH2]Sc1cc(C)cc(C(=O)O)c1C(C)Cc1cnc(Cl)[nH]1 + [OH] | 87.0
C-C: Cc1cc(SCO)[c]c(C(=O)O)c1 + C[CH]Cc1cnc(Cl)[nH]1 | 98.7
C-C: Cc1cc(SCO)c([CH]Cc2cnc(Cl)[nH]2)c(C(=O)O)c1 + [CH3] | 78.5
C-C: C[CH]c1c(SCO)cc(C)cc1C(=O)O + [CH2]c1cnc(Cl)[nH]1 | 67.2
C-C: [CH2]C(C)c1c(SCO)cc(C)cc1C(=O)O + Clc1nc[c][nH]1 | 114.4
C-Cl: Cc1cc(SCO)c(C(C)Cc2cn[c][nH]2)c(C(=O)O)c1 + [Cl] | 97.5
C-C: Cc1c[c]c(C(C)Cc2cnc(Cl)[nH]2)c(SCO)c1 + O=[C]O | 97.4
C-O: Cc1cc([C]=O)c(C(C)Cc2cnc(Cl)[nH]2)c(SCO)c1 + [OH] | 104.2
C-H: [CH2]c1cc(SCO)c(C(C)Cc2cnc(Cl)[nH]2)c(C(=O)O)c1 + [H] | 90.0
C-H: Cc1[c]c(SCO)c(C(C)Cc2cnc(Cl)[nH]2)c(C(=O)O)c1 + [H] | 110.8
C-H: Cc1cc(S[CH]O)c(C(C)Cc2cnc(Cl)[nH]2)c(C(=O)O)c1 + [H] | 93.0
O-H: Cc1cc(SC[O])c(C(C)Cc2cnc(Cl)[nH]2)c(C(=O)O)c1 + [H] | 101.1
C-H: C[C](Cc1cnc(Cl)[nH]1)c1c(SCO)cc(C)cc1C(=O)O + [H] | 89.4
C-H: [CH2]C(Cc1cnc(Cl)[nH]1)c1c(SCO)cc(C)cc1C(=O)O + [H] | 99.4
C-H: Cc1cc(SCO)c(C(C)[CH]c2cnc(Cl)[nH]2)c(C(=O)O)c1 + [H] | 82.4
C-H: Cc1cc(SCO)c(C(C)Cc2[c]nc(Cl)[nH]2)c(C(=O)O)c1 + [H] | 118.0
N-H: Cc1cc(SCO)c(C(C)CC2=CN=C(Cl)[N]2)c(C(=O)O)c1 + [H] | 90.7
O-H: Cc1cc(SCO)c(C(C)Cc2cnc(Cl)[nH]2)c(C([O])=O)c1 + [H] | 105.8
C-H: Cc1[c]c(C(=O)O)c(C(C)Cc2cnc(Cl)[nH]2)c(SCO)c1 + [H] | 113.2

## CC(C)CC(=O)c1nnc[nH]1

C-C: [CH3] + C[CH]CC(=O)c1nnc[nH]1 | 88.1
C-C: C[CH]C + [CH2]C(=O)c1nnc[nH]1 | 81.7
C-C: [CH2]C(C)C + O=[C]c1nnc[nH]1 | 91.0
C-C: CC(C)C[C]=O + [c]1nnc[nH]1 | 107.1
C-H: [CH2]C(C)CC(=O)c1nnc[nH]1 + [H] | 102.1
C-H: C[C](C)CC(=O)c1nnc[nH]1 + [H] | 96.1
C-H: CC(C)[CH]C(=O)c1nnc[nH]1 + [H] | 90.7
C-H: CC(C)CC(=O)c1nn[c][nH]1 + [H] | 119.3
N-H: CC(C)CC(=O)C1=NN=C[N]1 + [H] | 109.2